Effects of one substituent (calculated, gas phase, 298.15 K, ±0.6 kcal/mol)

**Bond dissociation enthalpy**

substituent: molecule, product, bond dissociation enthalpy (kcal/mol)
- methylsulfonyl: COC(N)C(=O)NCS(C)(=O)=O, CO[CH]C(=O)NCS(C)(=O)=O + [NH2], 79.6
- fluoro: COC(N)C(=O)NCF, CO[CH]C(=O)NCF + [NH2], 79.9
- chloro: COC(N)C(=O)NCCl, CO[CH]C(=O)NCCl + [NH2], 80.0
- cyanomethyl: COC(N)C(=O)NCCC#N, CO[CH]C(=O)NCCC#N + [NH2], 80.5
- phenyl: COC(N)C(=O)NCc1ccccc1, CO[CH]C(=O)NCc1ccccc1 + [NH2], 80.9

**Hydration of the carbonyl group with O**

substituent: molecule, product, reaction enthalpy (kcal/mol)
- methoxycarbonyl: CCC(=O)CC(=O)OC, CCC(O)(O)CC(=O)OC, -9.0
- amino: CCC(=O)CN, CCC(O)(O)CN, -8.2
- bromo: CCC(=O)CBr, CCC(O)(O)CBr, -7.5
- cyclopropyl: CCC(=O)CC1CC1, CCC(O)(O)CC1CC1, -6.1
- dihydroxyboryl: CCC(=O)CB(O)O, CCC(O)(O)CB(O)O, -3.0

**Proton affinity**

substituent: molecule, product, proton affinity (kcal/mol)
- 4-cyanophenyl: CN(C)c1cc(-c2ccc(C#N)cc2)no1, CN(C)c1cc(-c2ccc(C#N)cc2)[nH+]o1, 220.3
- mercapto: CN(C)c1cc(S)no1, CN(C)c1cc(S)[nH+]o1, 221.2
- methylthio: CSc1cc(N(C)C)on1, CSc1cc(N(C)C)o[nH+]1, 224.5
- methoxy: COc1cc(N(C)C)on1, COc1cc(N(C)C)o[nH+]1, 225.3
- acetamido: CC(=O)Nc1cc(N(C)C)on1, CC(=O)Nc1cc(N(C)C)o[nH+]1, 229.1